Bonds broken and formed (computed, isolated molecules, 298.15 K, bond dissociation enthalpies in kJ/mol, ±2 kJ/mol):

Cc1ccc2nc(C#N)[nH]c2c1 + chloromethane, CCl -> CCc1ccc2nc(C#N)[nH]c2c1 + hydrogen chloride, Cl; broken C-H in Cc1ccc2nc(C#N)[nH]c2c1 373.0, C-Cl in chloromethane, CCl 349.7; formed C-C in CCc1ccc2nc(C#N)[nH]c2c1 322.4, H-Cl in hydrogen chloride, Cl 431.1; ΔH 722.7 - 753.5 = -30.8 kJ/mol

Cc1ccc2nc(C(=O)O)[nH]c2c1 + water, O -> O=C(O)c1nc2ccc(CO)cc2[nH]1 + hydrogen, [H][H]; broken C-H in Cc1ccc2nc(C(=O)O)[nH]c2c1 382.8, O-H in water, O 496.4; formed C-O in O=C(O)c1nc2ccc(CO)cc2[nH]1 347.9, H-H in hydrogen, [H][H] 435.4; ΔH 879.2 - 783.3 = 95.9 kJ/mol